Electron affinities of radicals (computed, gas phase, 298.15 K, machine-learned potential, ±0.6 kcal/mol):

{"radical": "CC(C)(C)CN[CH]C=O", "anion": "CC(C)(C)CN[CH-]C=O", "electron_affinity_kcal_per_mol": 25.7}
{"radical": "CC(C)(C)C[N]CC=O", "anion": "CC(C)(C)C[N-]CC=O", "electron_affinity_kcal_per_mol": 33.6}
{"radical": "N#Cc1cccc(NC(=O)[CH]C=O)c1", "anion": "N#Cc1cccc(NC(=O)[CH-]C=O)c1", "electron_affinity_kcal_per_mol": 81.3}
{"radical": "N#Cc1cccc([N]C(=O)CC=O)c1", "anion": "N#Cc1cccc([N-]C(=O)CC=O)c1", "electron_affinity_kcal_per_mol": 83.2}
{"radical": "[O]P(=O)(O)c1cccc(CCc2ccccc2)c1", "anion": "O=P([O-])(O)c1cccc(CCc2ccccc2)c1", "electron_affinity_kcal_per_mol": 100.5}